A distorted molecule: calculated positions (Å) and forces (kcal/mol/Å, ±0.2); atoms in the order of the SMILES, hydrogens last

# O=C(/C=C/c1ccncc1)OC[SiH3]

Energy above the relaxed shape: 3.8 kcal/mol

24
positions, forces
O -1.367 -1.729 -1.288 -0.1 0.0 0.0
C -0.350 -1.460 -0.700 0.2 0.4 0.4
C -0.025 -0.157 -0.085 0.3 -0.5 0.0
C -0.912 0.843 -0.145 -0.1 0.0 -0.1
C -0.741 2.184 0.413 -0.7 0.8 0.0
C 0.426 2.617 1.048 2.5 -0.2 0.8
C 0.485 3.910 1.541 46.7 21.8 27.1
N -0.518 4.792 1.456 3.9 -0.8 1.2
C -1.630 4.375 0.849 -0.3 -0.4 -0.5
C -1.787 3.100 0.317 0.2 0.3 0.3
O 0.660 -2.334 -0.517 -0.2 0.1 0.0
C 0.433 -3.641 -1.083 0.1 -0.2 -0.3
Si 1.947 -4.693 -0.706 -0.4 0.2 0.2
H 0.936 -0.070 0.401 -0.2 0.1 -0.1
H -1.850 0.643 -0.651 0.2 0.1 0.1
H 1.282 1.968 1.156 0.1 -0.2 -0.1
H 1.472 4.298 2.082 -52.7 -21.0 -29.0
H -2.435 5.095 0.783 0.1 0.0 0.1
H -2.714 2.824 -0.166 -0.1 -0.1 -0.1
H 0.261 -3.545 -2.156 0.1 0.0 0.1
H -0.476 -4.067 -0.656 0.0 -0.1 0.0
H 1.734 -6.022 -1.309 0.0 -0.1 -0.1
H 2.112 -4.828 0.751 0.2 0.0 0.0
H 3.146 -4.066 -1.288 0.3 0.0 -0.1

Bond to hydrogen, length, relaxed length, force on H away from its neighbour:
C3–H14 1.080 1.080 -0.2
C4–H15 1.084 1.084 -0.2
C6–H16 1.080 1.080 0.2
C7–H17 1.191 1.082 -63.7
C9–H18 1.082 1.082 -0.1
C10–H19 1.081 1.081 0.2
C12–H20 1.091 1.091 -0.1
C12–H21 1.091 1.091 0.0
Si13–H22 1.475 1.475 0.1
Si13–H23 1.473 1.473 0.0
Si13–H24 1.473 1.473 0.3